Bond dissociation enthalpy by substituent, computed (gas phase, 298.15 K, machine-learned potential, ±0.5 kcal/mol)

substituent,molecule,product,bond dissociation enthalpy (kcal/mol)
H,CC#CC(=O)CC=O,CC#CC(=O)[CH]C=O + [H],89.3
acetamido,CC#CC(=O)CC(=O)NC(C)=O,CC#CC(=O)[CH]C(=O)NC(C)=O + [H],90.6
hydroxy,CC#CC(=O)CC(=O)O,CC#CC(=O)[CH]C(=O)O + [H],91.0
4-fluorophenyl,CC#CC(=O)CC(=O)c1ccc(F)cc1,CC#CC(=O)[CH]C(=O)c1ccc(F)cc1 + [H],93.8
2-thienyl,CC#CC(=O)CC(=O)c1cccs1,CC#CC(=O)[CH]C(=O)c1cccs1 + [H],93.9
carboxy,CC#CC(=O)CC(=O)C(=O)O,CC#CC(=O)[CH]C(=O)C(=O)O + [H],95.2